Distorted molecules: calculated positions (Å), displacements from the relaxed shape (Å), forces (meV/Å, ±9) and work on the way back, half of force times distance (meV); atoms in the order of the SMILES, hydrogens last

# CC(=O)C[C@H]1C=C1c1cccs1

{"atoms": ["C", "C", "O", "C", "C", "C", "C", "C", "C", "C", "C", "S", "H", "H", "H", "H", "H", "H", "H", "H", "H", "H"],
 "positions": [[2.41, 1.171, -2.37], [0.943, 0.964, -1.661], [0.647, 1.803, -0.781], [0.286, -0.398, -1.872], [-1.151, -0.266, -1.326], [-1.62, -1.707, -0.767], [-1.166, -0.974, 0.09], [-0.868, -0.549, 1.379], [-0.38, 0.414, 1.98], [-0.317, 0.513, 3.487], [-0.757, -0.652, 3.91], [-1.366, -1.757, 2.72], [2.124, 1.116, -3.52], [2.816, 2.107, -2.099], [3.038, 0.436, -2.115], [0.156, -0.347, -3.046], [0.974, -1.097, -1.531], [-1.772, 0.456, -1.564], [-2.171, -2.637, -1.07], [-0.183, 1.322, 1.232], [0.043, 1.332, 4.045], [-0.92, -0.87, 4.996]],
 "displacements": [[0.073, 0.053, 0.006], [-0.083, 0.008, -0.012], [0.036, -0.001, 0.108], [0.023, -0.074, 0.053], [-0.054, 0.116, -0.05], [0.074, -0.013, 0.085], [0.098, -0.044, -0.02], [0.164, 0.076, -0.106], [0.099, -0.115, -0.009], [0.075, -0.001, 0.083], [0.118, -0.007, -0.037], [0.075, -0.031, -0.028], [-0.032, -0.049, -0.071], [-0.017, 0.081, -0.051], [0.06, 0.181, 0.08], [-0.033, 0.092, -0.035], [0.092, 0.06, 0.047], [-0.008, 0.037, 0.022], [-0.007, -0.034, 0.106], [-0.024, -0.013, -0.114], [0.034, 0.009, 0.051], [0.008, 0.046, 0.009]],
 "forces": [[-5889.0, 1451.0, -2983.0], [3554.0, 1764.0, 2487.0], [-242.0, -1897.0, -2402.0], [-3274.0, 5272.0, -3931.0], [4670.0, -8094.0, 3512.0], [-3473.0, -3507.0, -5711.0], [1710.0, 5616.0, 2269.0], [-3423.0, -8247.0, 687.0], [3603.0, 10569.0, 1749.0], [186.0, -341.0, -4290.0], [-1541.0, -1944.0, 2788.0], [587.0, 568.0, -335.0], [1139.0, 180.0, 2177.0], [148.0, 1030.0, 150.0], [2187.0, -3032.0, 812.0], [738.0, -932.0, 1883.0], [597.0, -1713.0, 588.0], [-2818.0, 3272.0, -1088.0], [877.0, 1179.0, 460.0], [131.0, -1670.0, 2004.0], [278.0, 623.0, 365.0], [252.0, -145.0, -1192.0]],
 "work": [[185.0], [155.0], [133.0], [337.0], [683.0], [348.0], [62.0], [630.0], [437.0], [171.0], [136.0], [-18.0], [100.0], [-37.0], [176.0], [88.0], [10.0], [-60.0], [-1.0], [105.0], [-17.0], [8.0]]}

Sum of the work: 3634 meV. Energy above the relaxed shape: 3641 meV

# COCC(=O)CCN

{"atoms": ["C", "O", "C", "C", "O", "C", "C", "N", "H", "H", "H", "H", "H", "H", "H", "H", "H", "H", "H"],
 "positions": [[2.086, -0.032, 2.482], [1.104, -0.287, 1.553], [0.485, 0.85, 1.094], [-0.552, 0.53, 0.05], [-1.365, 1.417, -0.249], [-0.472, -0.72, -0.69], [-1.52, -0.877, -1.766], [-1.094, 0.12, -2.861], [1.773, 0.443, 3.411], [2.581, -1.009, 2.747], [2.826, 0.675, 2.106], [1.142, 1.622, 0.793], [-0.131, 1.309, 2.057], [0.625, -0.855, -1.009], [-0.6, -1.531, 0.022], [-2.468, -0.881, -1.47], [-1.409, -1.846, -2.157], [-1.386, 0.928, -2.515], [-1.65, -0.131, -3.622]],
 "displacements": [[-0.051, -0.011, -0.004], [-0.039, 0.012, 0.028], [0.041, -0.013, -0.067], [0.014, -0.038, -0.019], [0.038, 0.011, -0.058], [-0.012, 0.025, -0.033], [-0.071, -0.011, 0.032], [0.044, 0.01, -0.021], [0.075, 0.044, 0.015], [-0.047, -0.049, 0.023], [-0.049, -0.01, 0.012], [0.014, -0.006, 0.022], [-0.042, 0.012, 0.045], [0.059, -0.008, 0.01], [-0.005, 0.006, -0.061], [-0.003, -0.113, -0.068], [-0.05, 0.017, 0.072], [0.026, -0.101, 0.001], [0.032, -0.049, 0.049]],
 "forces": [[1731.0, -707.0, 954.0], [63.0, -1019.0, -537.0], [-3111.0, 548.0, 3509.0], [-798.0, 2779.0, -624.0], [905.0, -1190.0, 588.0], [841.0, -1673.0, 256.0], [5693.0, 1306.0, -2316.0], [997.0, -5373.0, 865.0], [-768.0, -136.0, 138.0], [-477.0, 1086.0, -366.0], [321.0, -147.0, -370.0], [881.0, 767.0, -651.0], [1212.0, -664.0, -2326.0], [-1702.0, 221.0, -46.0], [87.0, -183.0, 428.0], [-3968.0, 1019.0, 1590.0], [503.0, -1315.0, -819.0], [-1515.0, 4661.0, 1430.0], [-893.0, 19.0, -1704.0]],
 "work": [[42.0], [15.0], [185.0], [52.0], [6.0], [30.0], [246.0], [14.0], [31.0], [20.0], [9.0], [3.0], [82.0], [51.0], [14.0], [106.0], [53.0], [254.0], [57.0]]}

Sum of the work: 1271 meV. Energy above the relaxed shape: 1287 meV

# O=C[C@H](CO)Cc1ccncc1

{"atoms": ["O", "C", "C", "C", "O", "C", "C", "C", "C", "N", "C", "C", "H", "H", "H", "H", "H", "H", "H", "H", "H", "H", "H"],
 "positions": [[-3.392, -0.125, -1.709], [-2.754, 0.539, -0.926], [-1.256, 0.468, -0.78], [-0.635, -0.387, -1.875], [-1.008, -1.747, -1.767], [-0.939, -0.041, 0.64], [0.528, 0.035, 0.948], [1.104, 1.2, 1.446], [2.473, 1.234, 1.681], [3.292, 0.203, 1.455], [2.597, -0.745, 1.014], [1.374, -1.045, 0.711], [-3.271, 1.234, -0.239], [-0.878, 1.494, -0.866], [-0.914, 0.018, -2.85], [0.45, -0.355, -1.795], [-1.944, -1.786, -1.986], [-1.496, 0.555, 1.367], [-1.281, -1.072, 0.718], [0.498, 2.071, 1.66], [2.936, 2.131, 2.073], [3.403, -1.741, 0.8], [0.981, -1.973, 0.317]],
 "displacements": [[0.0, 0.0, 0.0], [0.0, 0.0, 0.0], [0.0, 0.0, 0.0], [0.0, 0.0, 0.0], [0.0, 0.0, 0.0], [0.0, 0.0, 0.0], [0.0, 0.0, 0.0], [0.0, 0.0, 0.0], [0.0, 0.0, 0.0], [0.0, 0.0, 0.0], [-0.134, 0.166, 0.036], [0.0, 0.0, 0.0], [0.0, 0.0, 0.0], [0.0, 0.0, 0.0], [0.0, 0.0, 0.0], [0.0, 0.0, 0.0], [0.0, 0.0, 0.0], [0.0, 0.0, 0.0], [0.0, 0.0, 0.0], [0.0, 0.0, 0.0], [0.0, 0.0, 0.0], [0.0, 0.0, 0.0], [0.0, 0.0, 0.0]],
 "forces": [[-12.0, -19.0, -23.0], [2.0, 22.0, 25.0], [-5.0, -3.0, 25.0], [21.0, -14.0, -18.0], [-19.0, 19.0, 3.0], [-62.0, 137.0, 54.0], [-1041.0, 79.0, -161.0], [38.0, 134.0, 50.0], [110.0, 1517.0, 551.0], [118.0, 4013.0, 1407.0], [7725.0, -9352.0, -1979.0], [-5001.0, 1046.0, -453.0], [7.0, -6.0, -1.0], [3.0, 3.0, -3.0], [0.0, -1.0, -5.0], [-7.0, 2.0, -5.0], [23.0, -6.0, 9.0], [-20.0, -5.0, -15.0], [4.0, -15.0, 4.0], [25.0, -21.0, -6.0], [-82.0, 103.0, 23.0], [-2265.0, 2374.0, 451.0], [436.0, -7.0, 66.0]],
 "work": [[0.0], [0.0], [0.0], [0.0], [0.0], [0.0], [0.0], [0.0], [0.0], [0.0], [1329.0], [0.0], [0.0], [0.0], [0.0], [0.0], [0.0], [0.0], [0.0], [0.0], [0.0], [0.0], [0.0]]}

Sum of the work: 1329 meV. Energy above the relaxed shape: 1460 meV

# C#CC/C=C(/C)OC(F)(F)F

{"atoms": ["C", "C", "C", "C", "C", "C", "O", "C", "F", "F", "F", "H", "H", "H", "H", "H", "H", "H"],
 "positions": [[3.421, 1.212, -1.441], [2.367, 1.333, -0.859], [1.114, 1.504, -0.149], [0.764, 0.382, 0.683], [-0.426, -0.292, 0.68], [-0.832, -1.416, 1.571], [-1.464, 0.301, -0.078], [-2.141, -0.518, -0.891], [-1.385, -1.411, -1.552], [-2.702, 0.186, -1.836], [-3.117, -1.213, -0.307], [4.317, 0.997, -1.971], [0.26, 1.749, -0.987], [1.176, 2.434, 0.492], [1.504, 0.014, 1.364], [-1.683, -1.187, 2.118], [-0.011, -1.698, 2.17], [-0.976, -2.311, 0.985]],
 "displacements": [[0.032, 0.067, 0.013], [0.022, -0.001, 0.024], [0.03, -0.042, 0.023], [0.034, 0.017, -0.002], [0.018, -0.034, -0.006], [-0.019, 0.004, 0.029], [-0.007, 0.011, 0.043], [0.012, 0.023, 0.025], [-0.014, -0.001, 0.004], [0.09, -0.006, -0.026], [-0.052, 0.04, -0.059], [0.011, 0.012, -0.006], [-0.027, 0.005, -0.101], [-0.006, -0.002, 0.039], [0.017, 0.02, 0.002], [0.007, 0.004, -0.027], [-0.031, -0.043, -0.028], [0.064, -0.008, 0.04]],
 "forces": [[-418.0, -197.0, 187.0], [795.0, 1.0, -300.0], [-1806.0, 3052.0, -2273.0], [-2343.0, -2550.0, 668.0], [1244.0, 1630.0, 372.0], [1371.0, -307.0, -1942.0], [296.0, -622.0, 50.0], [-157.0, -712.0, -1169.0], [499.0, -103.0, 712.0], [-606.0, 1150.0, -412.0], [102.0, -33.0, 633.0], [-2.0, 133.0, 25.0], [1929.0, -662.0, 2165.0], [-27.0, -803.0, -713.0], [307.0, -167.0, 236.0], [-1481.0, 343.0, 1046.0], [876.0, 99.0, 1061.0], [-578.0, -251.0, -347.0]],
 "work": [[12.0], [-5.0], [117.0], [62.0], [18.0], [42.0], [3.0], [24.0], [2.0], [25.0], [22.0], [-1.0], [137.0], [13.0], [-1.0], [19.0], [31.0], [24.0]]}

Sum of the work: 544 meV. Energy above the relaxed shape: 571 meV